Reaction thermochemistry (computed, isolated molecules, 298.15 K, from a machine-learned potential, ±0.8 kcal/mol):

{"reaction": "C1CC1C1CCC(C2CC2)CC1 + ClCl (chlorine) → ClC1(C2CCC(C3CC3)CC2)CC1 + Cl (hydrogen chloride)", "type": "chlorination of a saturated carbon", "heat_of_reaction_kcal_per_mol": -29.0}
{"reaction": "C=CC(N)C(=O)OCSC + ClCl (chlorine) → C=CC(N)(Cl)C(=O)OCSC + Cl (hydrogen chloride)", "type": "chlorination of a saturated carbon", "heat_of_reaction_kcal_per_mol": -32.3}
{"reaction": "CC(C)c1cccc(C=CCC2CC2)c1 + Br (hydrogen bromide) → CC(C)c1cccc(C(Br)CCC2CC2)c1", "type": "addition of hydrogen bromide to the C=C bond", "heat_of_reaction_kcal_per_mol": -15.1}
{"reaction": "CC(=O)NCC(=N)OCc1ccc(Cl)cc1 + C (methane) → CC(=N)OCc1ccc(Cl)cc1 + CNC(C)=O (N-methylacetamide)", "type": "exchange of groups with methane", "heat_of_reaction_kcal_per_mol": 3.6}
{"reaction": "Cc1ccc(C2CC=CC(=O)C2)cc1 + ClCl (chlorine) → Cc1ccc(C2CC=CC(=O)C2Cl)cc1 + Cl (hydrogen chloride)", "type": "chlorination of a saturated carbon", "heat_of_reaction_kcal_per_mol": -27.7}
{"reaction": "O=C(O)N1CCN(O)CC1 + ClCl (chlorine) → O=C(O)N1CCN(O)CC1Cl + Cl (hydrogen chloride)", "type": "chlorination of a saturated carbon", "heat_of_reaction_kcal_per_mol": -30.6}
{"reaction": "CC(=O)n1ccnn1 + C (methane) → CC (ethane) + O=Cn1ccnn1", "type": "exchange of groups with methane", "heat_of_reaction_kcal_per_mol": 10.9}
{"reaction": "CS(=O)(=O)CBc1ccc(C#N)cc1 + ClCl (chlorine) → CS(=O)(=O)CBc1ccc(C#N)c(Cl)c1 + Cl (hydrogen chloride)", "type": "chlorination of the aromatic ring", "heat_of_reaction_kcal_per_mol": -27.1}